Deprotonation enthalpies (computed, gas phase, 298.15 K, ±0.03 eV)

Nc1ccc(CC(=O)Cc2ccc(F)cc2)cc1

ion formed: atom; deprotonation enthalpy (eV)
Nc1ccc(CC(=O)[CH-]c2ccc(F)cc2)cc1: C; 15.054
Nc1ccc([CH-]C(=O)Cc2ccc(F)cc2)cc1: C; 15.111
[NH-]c1ccc(CC(=O)Cc2ccc(F)cc2)cc1: N; 15.490

CCCC(=O)N=CCC#N

CCCC(=O)N=C[CH-]C#N: C; 14.001
CC[CH-]C(=O)N=CCC#N: C; 15.262